# Bond dissociation enthalpy by substituent, calculated (isolated molecules, 298.15 K, from a machine-learned potential, ±0.6 kcal/mol)

substituent	molecule	product	bond dissociation enthalpy (kcal/mol)
phenyl	CN(C)c1ccc2cc(-c3ccccc3)oc2c1	CN(C)c1ccc2[c]c(-c3ccccc3)oc2c1 + [H]	119.5
tert-butyl	CN(C)c1ccc2cc(C(C)(C)C)oc2c1	CN(C)c1ccc2[c]c(C(C)(C)C)oc2c1 + [H]	119.5
isopropyl	CC(C)c1cc2ccc(N(C)C)cc2o1	CC(C)c1[c]c2ccc(N(C)C)cc2o1 + [H]	119.7
cyclopropyl	CN(C)c1ccc2cc(C3CC3)oc2c1	CN(C)c1ccc2[c]c(C3CC3)oc2c1 + [H]	119.7
ethyl	CCc1cc2ccc(N(C)C)cc2o1	CCc1[c]c2ccc(N(C)C)cc2o1 + [H]	119.8
aminomethyl	CN(C)c1ccc2cc(CN)oc2c1	CN(C)c1ccc2[c]c(CN)oc2c1 + [H]	119.8
methyl	Cc1cc2ccc(N(C)C)cc2o1	Cc1[c]c2ccc(N(C)C)cc2o1 + [H]	119.8
H	CN(C)c1ccc2ccoc2c1	CN(C)c1ccc2[c]coc2c1 + [H]	119.9
vinyl	C=Cc1cc2ccc(N(C)C)cc2o1	C=Cc1[c]c2ccc(N(C)C)cc2o1 + [H]	119.9
hydroxymethyl	CN(C)c1ccc2cc(CO)oc2c1	CN(C)c1ccc2[c]c(CO)oc2c1 + [H]	120.0
methylthio	CSc1cc2ccc(N(C)C)cc2o1	CSc1[c]c2ccc(N(C)C)cc2o1 + [H]	120.1
formyl	CN(C)c1ccc2cc(C=O)oc2c1	CN(C)c1ccc2[c]c(C=O)oc2c1 + [H]	120.3
ethynyl	C#Cc1cc2ccc(N(C)C)cc2o1	C#Cc1[c]c2ccc(N(C)C)cc2o1 + [H]	120.3
dimethylamino	CN(C)c1ccc2cc(N(C)C)oc2c1	CN(C)c1ccc2[c]c(N(C)C)oc2c1 + [H]	120.4
methoxycarbonyl	COC(=O)c1cc2ccc(N(C)C)cc2o1	COC(=O)c1[c]c2ccc(N(C)C)cc2o1 + [H]	120.6
amino	CN(C)c1ccc2cc(N)oc2c1	CN(C)c1ccc2[c]c(N)oc2c1 + [H]	120.6
carboxy	CN(C)c1ccc2cc(C(=O)O)oc2c1	CN(C)c1ccc2[c]c(C(=O)O)oc2c1 + [H]	120.6
acetyl	CC(=O)c1cc2ccc(N(C)C)cc2o1	CC(=O)c1[c]c2ccc(N(C)C)cc2o1 + [H]	120.7
cyano	CN(C)c1ccc2cc(C#N)oc2c1	CN(C)c1ccc2[c]c(C#N)oc2c1 + [H]	120.7
methoxy	COc1cc2ccc(N(C)C)cc2o1	COc1[c]c2ccc(N(C)C)cc2o1 + [H]	120.8
acetoxy	CC(=O)Oc1cc2ccc(N(C)C)cc2o1	CC(=O)Oc1[c]c2ccc(N(C)C)cc2o1 + [H]	120.9
trifluoromethyl	CN(C)c1ccc2cc(C(F)(F)F)oc2c1	CN(C)c1ccc2[c]c(C(F)(F)F)oc2c1 + [H]	120.9
bromo	CN(C)c1ccc2cc(Br)oc2c1	CN(C)c1ccc2[c]c(Br)oc2c1 + [H]	121.0
chloro	CN(C)c1ccc2cc(Cl)oc2c1	CN(C)c1ccc2[c]c(Cl)oc2c1 + [H]	121.1
carbamoyl	CN(C)c1ccc2cc(C(N)=O)oc2c1	CN(C)c1ccc2[c]c(C(N)=O)oc2c1 + [H]	121.2
methylsulfonyl	CN(C)c1ccc2cc(S(C)(=O)=O)oc2c1	CN(C)c1ccc2[c]c(S(C)(=O)=O)oc2c1 + [H]	121.5
acetamido	CC(=O)Nc1cc2ccc(N(C)C)cc2o1	CC(=O)Nc1[c]c2ccc(N(C)C)cc2o1 + [H]	121.5
hydroxy	CN(C)c1ccc2cc(O)oc2c1	CN(C)c1ccc2[c]c(O)oc2c1 + [H]	121.6
nitro	CN(C)c1ccc2cc([N+](=O)[O-])oc2c1	CN(C)c1ccc2[c]c([N+](=O)[O-])oc2c1 + [H]	121.8
fluoro	CN(C)c1ccc2cc(F)oc2c1	CN(C)c1ccc2[c]c(F)oc2c1 + [H]	121.8
mercapto	CN(C)c1ccc2cc(S)oc2c1	CN(C)c1ccc2[c]c(S)oc2c1 + [H]	121.9

substituent	molecule	product	bond dissociation enthalpy (kcal/mol)
formyl	COC(=O)COC(=O)NCC=O	COC(=O)COC(=O)N[CH]C=O + [H]	79.2
vinyl	C=CCNC(=O)OCC(=O)OC	C=C[CH]NC(=O)OCC(=O)OC + [H]	79.8
acetyl	COC(=O)COC(=O)NCC(C)=O	COC(=O)COC(=O)N[CH]C(C)=O + [H]	81.4
ethynyl	C#CCNC(=O)OCC(=O)OC	C#C[CH]NC(=O)OCC(=O)OC + [H]	82.4
phenyl	COC(=O)COC(=O)NCc1ccccc1	COC(=O)COC(=O)N[CH]c1ccccc1 + [H]	83.7
carboxy	COC(=O)COC(=O)NCC(=O)O	COC(=O)COC(=O)N[CH]C(=O)O + [H]	84.0
methoxycarbonyl	COC(=O)CNC(=O)OCC(=O)OC	COC(=O)[CH]NC(=O)OCC(=O)OC + [H]	84.4
cyano	COC(=O)COC(=O)NCC#N	COC(=O)COC(=O)N[CH]C#N + [H]	85.0
carbamoyl	COC(=O)COC(=O)NCC(N)=O	COC(=O)COC(=O)N[CH]C(N)=O + [H]	85.7
nitro	COC(=O)COC(=O)NC[N+](=O)[O-]	COC(=O)COC(=O)N[CH][N+](=O)[O-] + [H]	88.9
amino	COC(=O)COC(=O)NCN	COC(=O)COC(=O)N[CH]N + [H]	92.4
mercapto	COC(=O)COC(=O)NCS	COC(=O)COC(=O)N[CH]S + [H]	92.6
methylthio	COC(=O)COC(=O)NCSC	COC(=O)COC(=O)N[CH]SC + [H]	93.6
cyclopropyl	COC(=O)COC(=O)NCC1CC1	COC(=O)COC(=O)N[CH]C1CC1 + [H]	93.6
methyl	CCNC(=O)OCC(=O)OC	C[CH]NC(=O)OCC(=O)OC + [H]	94.0
aminomethyl	COC(=O)COC(=O)NCCN	COC(=O)COC(=O)N[CH]CN + [H]	94.1
dimethylamino	COC(=O)COC(=O)NCN(C)C	COC(=O)COC(=O)N[CH]N(C)C + [H]	94.2
acetamido	COC(=O)COC(=O)NCNC(C)=O	COC(=O)COC(=O)N[CH]NC(C)=O + [H]	94.3
H	CNC(=O)OCC(=O)OC	[CH2]NC(=O)OCC(=O)OC + [H]	94.4
ethyl	CCCNC(=O)OCC(=O)OC	CC[CH]NC(=O)OCC(=O)OC + [H]	94.5
hydroxy	COC(=O)COC(=O)NCO	COC(=O)COC(=O)N[CH]O + [H]	94.5
benzyl	COC(=O)COC(=O)NCCc1ccccc1	COC(=O)COC(=O)N[CH]Cc1ccccc1 + [H]	95.3
trifluoromethyl	COC(=O)COC(=O)NCC(F)(F)F	COC(=O)COC(=O)N[CH]C(F)(F)F + [H]	95.4
methylsulfonyl	COC(=O)COC(=O)NCS(C)(=O)=O	COC(=O)COC(=O)N[CH]S(C)(=O)=O + [H]	95.5
isopropyl	COC(=O)COC(=O)NCC(C)C	COC(=O)COC(=O)N[CH]C(C)C + [H]	95.7
methoxy	COCNC(=O)OCC(=O)OC	CO[CH]NC(=O)OCC(=O)OC + [H]	95.8
chloro	COC(=O)COC(=O)NCCl	COC(=O)COC(=O)N[CH]Cl + [H]	95.9
tert-butyl	COC(=O)COC(=O)NCC(C)(C)C	COC(=O)COC(=O)N[CH]C(C)(C)C + [H]	96.0
bromo	COC(=O)COC(=O)NCBr	COC(=O)COC(=O)N[CH]Br + [H]	96.4
hydroxymethyl	COC(=O)COC(=O)NCCO	COC(=O)COC(=O)N[CH]CO + [H]	96.6
fluoro	COC(=O)COC(=O)NCF	COC(=O)COC(=O)N[CH]F + [H]	99.6
acetoxy	COC(=O)COC(=O)NCOC(C)=O	COC(=O)COC(=O)N[CH]OC(C)=O + [H]	100.3

substituent	molecule	product	bond dissociation enthalpy (kcal/mol)
aminomethyl	C=CCCCC(Cl)CN	C=CCC[CH]C(Cl)CN + [H]	97.8
dihydroxyboryl	C=CCCCC(Cl)B(O)O	C=CCC[CH]C(Cl)B(O)O + [H]	97.9
H	C=CCCCCCl	C=CCC[CH]CCl + [H]	98.0
methoxycarbonyl	C=CCCCC(Cl)C(=O)OC	C=CCC[CH]C(Cl)C(=O)OC + [H]	98.1
4-cyanophenyl	C=CCCCC(Cl)c1ccc(C#N)cc1	C=CCC[CH]C(Cl)c1ccc(C#N)cc1 + [H]	98.7
cyclobutyl	C=CCCCC(Cl)C1CCC1	C=CCC[CH]C(Cl)C1CCC1 + [H]	98.8
carbamoyl	C=CCCCC(Cl)C(N)=O	C=CCC[CH]C(Cl)C(N)=O + [H]	99.0
fluoro	C=CCCCC(F)Cl	C=CCC[CH]C(F)Cl + [H]	99.1